Geometry and vibrations (calculated, gas phase, Å, at the energy minimum)

NC(=O)c1ccc(OC(F)(F)F)s1, C6H4F3NO2S:

17
NC(=O)c1ccc(OC(F)(F)F)s1
O 1.40 0.04 -2.23
C -2.63 -0.47 0.90
F 3.21 0.31 -3.35
H -3.71 -0.72 2.58
C -0.13 0.17 1.07
C 0.65 0.04 -1.07
H -2.03 -0.52 2.86
S -1.00 -0.40 -1.28
N -2.81 -0.43 2.25
O -3.55 -0.67 0.12
H -0.08 0.37 2.13
H 1.98 0.62 0.54
F 3.38 -0.45 -1.35
C -1.26 -0.21 0.41
C 2.71 0.38 -2.14
F 2.88 1.61 -1.67
C 1.00 0.32 0.22

Harmonic vibrations (cm^-1): 11, 47, 74, 107, 121, 171, 271, 281, 313, 328, 407, 435, 466, 482, 537, 554, 572, 624, 632, 684, 690, 747, 759, 805, 818, 884, 914, 1054, 1099, 1132, 1224, 1226, 1248, 1269, 1312, 1388, 1399, 1513, 1594, 1632, 1746, 3212, 3253, 3602, 3735
Zero-point energy: 2.813 eV
Entropy at 298.15 K (vibrations below 60 cm^-1 counted as 60): 456.2 J/(mol K)
Rotational constants (GHz): 2.243, 0.329, 0.302

N#Cc1ccc(C#[N+][O-])cc1, C8H4N2O:

15
N#Cc1ccc(C#[N+][O-])cc1
C 0.29 -1.51 -0.42
H 1.49 0.30 2.19
H 0.36 -2.50 -0.85
C 1.02 -1.20 0.73
C -0.52 -0.55 -1.00
C -0.61 0.73 -0.43
O -2.84 3.33 -2.07
C -1.45 1.72 -1.04
N -2.13 2.51 -1.54
H -1.09 -0.78 -1.89
C 1.86 -2.19 1.33
C 0.93 0.07 1.30
H 0.04 2.02 1.15
C 0.11 1.03 0.72
N 2.54 -2.99 1.82

Harmonic vibrations (cm^-1): 27, 48, 129, 152, 278, 337, 396, 405, 455, 473, 489, 548, 551, 601, 657, 728, 801, 852, 853, 979, 992, 1039, 1114, 1128, 1201, 1222, 1295, 1335, 1429, 1435, 1551, 1594, 1655, 2283, 2392, 3206, 3207, 3220, 3221
Zero-point energy: 2.745 eV
Entropy at 298.15 K (vibrations below 60 cm^-1 counted as 60): 394.2 J/(mol K)
Rotational constants (GHz): 5.678, 0.463, 0.428

C=C[C@@H]1[C@@H](F)c2cocc2C[C@@H]1[C@](C)(NO)c1nnc(Cl)s1, C14H15ClFN3O2S:

37
C=C[C@@H]1[C@@H](F)c2cocc2C[C@@H]1[C@](C)(NO)c1nnc(Cl)s1
H -2.60 -0.69 1.91
H 2.43 -0.56 3.85
C -1.24 1.21 0.68
C -0.59 -0.99 2.62
C 0.78 -0.65 2.35
H 1.44 0.77 0.89
C -0.67 -1.22 3.96
S 1.41 2.20 -1.54
H 0.19 -1.87 0.04
H -2.76 1.75 -0.68
N -0.72 1.27 -2.61
C -1.63 -1.05 1.56
C 0.26 3.22 -2.30
C 1.42 -0.72 3.54
Cl 0.48 4.91 -2.39
O 0.55 -1.07 4.53
H 3.08 -0.04 -3.10
C 0.34 0.90 -1.95
H 0.05 -2.50 -2.15
C -1.17 -0.26 0.34
F -1.83 -2.39 1.18
C 1.28 -0.30 0.98
H 0.09 -1.32 -3.47
C -2.10 2.06 0.12
H -1.87 -0.47 -0.47
C 0.24 -0.78 -0.05
H -0.60 1.56 1.47
H -2.15 3.09 0.43
N -0.78 2.63 -2.81
H 2.26 -1.67 -1.35
N 2.06 -0.72 -1.65
H -1.47 -1.51 4.61
C -0.18 -1.47 -2.43
H 2.25 -0.77 0.80
C 0.61 -0.52 -1.54
O 2.41 -0.73 -3.04
H -1.25 -1.31 -2.33

Harmonic vibrations (cm^-1): 33, 37, 63, 77, 93, 114, 126, 135, 149, 152, 169, 195, 210, 231, 264, 272, 290, 295, 310, 318, 331, 353, 380, 400, 432, 451, 468, 502, 536, 553, 583, 604, 612, 633, 664, 677, 683, 704, 750, 765, 776, 798, 822, 868, 897, 905, 940, 958, 960, 981, 1014, 1016, 1026, 1039, 1047, 1074, 1079, 1080, 1105, 1127, 1148, 1177, 1191, 1196, 1206, 1219, 1239, 1265, 1273, 1288, 1320, 1330, 1334, 1358, 1364, 1377, 1388, 1410, 1416, 1425, 1448, 1465, 1480, 1487, 1495, 1499, 1534, 1592, 1653, 1687, 3024, 3051, 3052, 3080, 3091, 3109, 3140, 3144, 3155, 3165, 3238, 3279, 3283, 3456, 3826
Zero-point energy: 7.655 eV
Entropy at 298.15 K (vibrations below 60 cm^-1 counted as 60): 610.1 J/(mol K)
Rotational constants (GHz): 0.403, 0.165, 0.151

C=C[C@@H]1[C@H](F)c2cocc2C[C@H]1[C@@](C)(NO)c1nnc(Cl)s1, C14H15ClFN3O2S:

37
C=C[C@@H]1[C@H](F)c2cocc2C[C@H]1[C@@](C)(NO)c1nnc(Cl)s1
C 1.74 -0.94 1.44
C -4.20 1.68 -0.48
H 0.83 1.95 -0.47
C -0.10 0.56 -2.54
H 2.06 -0.20 -0.50
N -2.41 1.88 -1.73
C 1.29 -0.81 -0.01
S -3.36 0.26 0.00
C -0.03 0.02 -0.03
C 2.53 0.81 3.17
C 1.25 -3.35 -0.17
H -1.14 -2.68 -0.34
H -1.85 -1.38 -2.46
O 2.27 2.11 3.41
F 0.78 -1.69 2.15
Cl -5.73 2.07 0.18
C -0.85 -0.01 -1.34
H 1.34 -2.08 -1.81
N -1.15 -1.40 -1.72
H -0.67 -0.41 0.74
C 0.29 1.47 0.35
H 1.12 3.57 2.50
H 3.19 0.32 3.87
C -2.13 0.76 -1.12
H -0.64 2.04 0.49
H 1.30 -4.23 -0.80
H 2.67 -1.51 1.50
C 1.41 2.54 2.44
H 0.86 0.07 -2.64
C 1.85 0.39 2.07
C 1.28 -2.14 -0.73
O -1.82 -2.08 -0.66
C 1.12 1.52 1.59
N -3.62 2.41 -1.37
H 1.19 -3.50 0.90
H -0.68 0.39 -3.45
H 0.03 1.63 -2.45

Harmonic vibrations (cm^-1): 30, 42, 46, 59, 79, 116, 131, 141, 150, 172, 213, 222, 228, 244, 258, 264, 276, 290, 311, 336, 352, 358, 391, 427, 462, 474, 487, 503, 525, 565, 598, 612, 638, 648, 674, 680, 693, 712, 758, 766, 778, 804, 816, 835, 862, 908, 916, 944, 950, 996, 1006, 1024, 1031, 1036, 1063, 1072, 1076, 1086, 1097, 1110, 1138, 1169, 1182, 1208, 1217, 1223, 1247, 1264, 1280, 1304, 1321, 1339, 1350, 1360, 1378, 1385, 1391, 1407, 1424, 1435, 1449, 1462, 1478, 1484, 1488, 1499, 1521, 1598, 1658, 1676, 3001, 3039, 3057, 3065, 3085, 3093, 3130, 3156, 3166, 3190, 3251, 3279, 3283, 3484, 3704
Zero-point energy: 7.666 eV
Entropy at 298.15 K (vibrations below 60 cm^-1 counted as 60): 607.1 J/(mol K)
Rotational constants (GHz): 0.360, 0.170, 0.139

C=CC[C@@H]1COC(=O)[C@H]1CC=C, C10H14O2:

26
C=CC[C@@H]1COC(=O)[C@H]1CC=C
C -2.88 -1.34 -2.10
H 0.42 -0.92 0.02
C 1.56 1.50 0.47
H 1.81 2.35 1.11
C 2.61 0.44 0.60
H -3.23 -2.26 -2.55
C -1.59 -1.14 -1.83
O -0.77 -0.44 2.48
O 0.73 1.03 3.27
H 1.52 1.86 -0.56
C -0.39 -0.20 0.16
C 3.32 -0.03 -0.43
C 0.17 1.01 0.89
C 0.11 0.58 2.34
C -1.36 -0.75 1.20
H -0.54 1.84 0.79
H -0.88 -1.92 -2.05
H -0.30 0.55 -1.84
H -2.33 -0.26 1.14
H 3.16 0.33 -1.43
H 2.79 0.06 1.60
H -3.62 -0.58 -1.88
H -1.84 0.83 -1.05
C -1.04 0.10 -1.19
H 4.07 -0.79 -0.29
H -1.50 -1.83 1.16

Harmonic vibrations (cm^-1): 44, 60, 74, 86, 89, 154, 186, 200, 229, 324, 370, 409, 410, 487, 523, 559, 615, 687, 695, 756, 832, 860, 885, 936, 940, 941, 948, 961, 1019, 1032, 1043, 1062, 1067, 1112, 1121, 1146, 1183, 1187, 1221, 1239, 1271, 1290, 1307, 1320, 1323, 1337, 1359, 1378, 1385, 1424, 1459, 1460, 1483, 1488, 1526, 1694, 1695, 1842, 3012, 3021, 3036, 3043, 3046, 3070, 3089, 3139, 3139, 3142, 3147, 3156, 3234, 3237
Zero-point energy: 6.028 eV
Entropy at 298.15 K (vibrations below 60 cm^-1 counted as 60): 464.8 J/(mol K)
Rotational constants (GHz): 1.232, 0.665, 0.486

O=C(O)[C@@H](N[C@@H]1C[C@@H]2CCCCN[C@@H]2C1)c1ncn[nH]1, C13H21N5O2:

41
O=C(O)[C@@H](N[C@@H]1C[C@@H]2CCCCN[C@@H]2C1)c1ncn[nH]1
C -0.81 1.29 0.55
H 0.55 1.21 -1.18
H -1.45 1.93 -0.07
N 3.05 -1.47 -1.36
H -2.18 2.89 4.30
H -0.50 -1.62 1.07
H -0.73 1.90 4.27
C -0.57 -0.67 -0.84
C 4.35 -1.54 -1.75
H -0.61 -2.96 -2.56
C -1.58 2.22 3.66
C -1.25 -1.13 0.44
O 0.94 -2.12 -4.94
H -2.06 -1.85 0.28
N -1.78 -0.05 2.56
C -0.12 2.18 1.56
O -0.49 -3.09 -3.53
C 0.92 -1.36 -2.66
H -1.33 -0.38 -1.58
H -1.91 3.35 1.86
H 3.06 -1.55 -4.51
H -0.87 -0.26 2.94
H 5.18 -1.58 -1.06
H 0.66 -0.34 -2.95
N 3.28 -1.49 -3.53
C 2.41 -1.44 -2.51
H 1.06 0.24 0.21
H -2.78 0.56 4.27
H 0.55 1.58 2.19
H 0.52 2.87 1.01
N 0.23 -1.74 -1.44
H -3.32 1.30 2.78
C -1.73 0.15 1.13
H 0.93 -2.04 -0.76
C -1.07 2.99 2.46
C -2.43 0.99 3.34
N 4.54 -1.55 -3.06
C 0.46 -2.23 -3.84
C 0.19 0.57 -0.37
H -2.76 0.36 0.82
H -0.54 3.88 2.82

Harmonic vibrations (cm^-1): 15, 18, 48, 59, 69, 91, 105, 145, 184, 187, 221, 249, 276, 309, 318, 332, 345, 390, 407, 433, 461, 509, 522, 550, 590, 615, 629, 641, 683, 700, 712, 736, 787, 822, 828, 857, 864, 883, 896, 902, 923, 938, 956, 965, 981, 992, 1011, 1015, 1046, 1061, 1083, 1085, 1106, 1119, 1123, 1131, 1164, 1166, 1176, 1199, 1205, 1234, 1241, 1248, 1258, 1268, 1274, 1281, 1293, 1299, 1309, 1322, 1332, 1347, 1350, 1356, 1366, 1375, 1386, 1396, 1400, 1406, 1410, 1433, 1462, 1481, 1484, 1491, 1493, 1500, 1505, 1505, 1510, 1527, 1583, 1825, 3007, 3009, 3012, 3013, 3016, 3020, 3024, 3029, 3036, 3044, 3055, 3060, 3068, 3072, 3086, 3116, 3276, 3365, 3488, 3519, 3629
Zero-point energy: 9.654 eV
Entropy at 298.15 K (vibrations below 60 cm^-1 counted as 60): 567.5 J/(mol K)
Rotational constants (GHz): 0.681, 0.158, 0.139